A distorted molecule: calculated positions (Å) and forces (eV/Å, ±0.009); atoms in the order of the SMILES, hydrogens last

# C[C@@H](CC=O)OC(=O)CBr

Energy above the relaxed shape: 1.403 eV

atom x y z Fx Fy Fz
C1 -0.590 0.727 1.794 3.157 6.552 0.921
C2 0.177 0.524 0.490 -3.999 -3.052 2.428
C3 0.957 -0.735 0.609 3.222 -1.467 1.135
C4 2.325 -0.605 1.493 -4.032 6.129 -2.048
O5 2.654 0.519 1.863 -0.039 -1.501 0.043
O6 -0.983 0.202 -0.424 1.800 0.778 -0.532
C7 -0.621 0.270 -1.725 0.309 -0.046 0.823
O8 0.469 0.594 -2.117 0.139 0.066 -0.023
C9 -1.752 -0.104 -2.596 0.623 0.368 -1.679
Br10 -1.844 -2.035 -2.677 -0.007 -0.005 -0.148
H11 -1.112 -0.044 2.170 -1.810 -2.832 0.831
H12 0.177 1.095 2.621 -1.201 -1.148 -1.560
H13 -1.219 1.694 1.767 0.504 -1.712 -0.347
H14 0.714 1.351 0.222 1.164 1.925 -1.092
H15 0.454 -1.567 1.144 -0.336 0.466 -0.847
H16 1.320 -1.023 -0.388 -0.206 -0.411 0.287
H17 2.943 -1.379 1.613 2.246 -3.593 0.586
H18 -2.639 0.224 -2.110 -0.899 0.244 -0.157
H19 -1.546 0.329 -3.628 -0.637 -0.762 1.381